# Vibrations of CC(=O)C[C@H]1C(=O)NC(=O)[C@H]1OC(F)(F)F, C8H8F3NO4, computed (isolated molecules, harmonic)

Harmonic vibrations (cm^-1): 29, 38, 44, 58, 87, 113, 115, 169, 181, 223, 233, 251, 320, 401, 425, 451, 462, 485, 545, 579, 623, 626, 637, 660, 672, 682, 730, 768, 802, 852, 878, 912, 944, 971, 999, 1073, 1096, 1168, 1186, 1203, 1210, 1226, 1276, 1286, 1310, 1325, 1340, 1364, 1375, 1390, 1411, 1429, 1453, 1473, 1486, 1779, 1816, 1866, 3045, 3052, 3080, 3093, 3103, 3117, 3168, 3623
Zero-point energy: 105.5 kcal/mol
Entropy at 298.15 K (vibrations below 60 cm^-1 counted as 60): 517.2 J/(mol K)
Rotational constants (GHz): 0.732, 0.456, 0.361